Calculated forces (meV/Å, ±9) and positions (Å), distorted molecules. Atoms in the order of the SMILES, hydrogens last

## O=C[C@H]1C=CCC[C@@H]1C=O

Energy above the relaxed shape: 448 meV

atom Fx Fy Fz x y z
O1 2340 -3744 4779 -1.497 2.645 0.047
C2 -1989 3202 -4200 -1.019 1.884 1.021
C3 -228 359 -197 -0.089 0.709 0.808
C4 -59 -16 43 -0.702 -0.521 1.426
C5 19 21 -38 -0.753 -1.704 0.811
C6 -19 3 17 -0.151 -1.954 -0.541
C7 22 -6 13 0.843 -0.863 -0.915
C8 10 -26 -68 0.238 0.521 -0.661
C9 25 40 28 1.189 1.576 -1.163
O10 -18 -38 -18 1.836 2.307 -0.452
H11 -94 177 -393 -1.295 2.077 2.073
H12 -2 23 5 0.826 0.969 1.355
H13 0 -4 -7 -1.133 -0.411 2.414
H14 6 -3 7 -1.242 -2.532 1.308
H15 1 2 1 0.341 -2.928 -0.547
H16 -1 -4 6 -0.946 -2.010 -1.291
H17 -3 8 6 1.140 -0.960 -1.961
H18 2 -1 -5 1.746 -0.968 -0.309
H19 -3 11 19 -0.679 0.612 -1.251
H20 -8 0 1 1.303 1.619 -2.261

## CC(=O)CC(=O)/C=C\[C@H](O)CN

Energy above the relaxed shape: 2136 meV

atom Fx Fy Fz x y z
C1 3708 276 3932 -1.061 3.424 1.074
C2 -3831 -1478 -3404 0.470 3.143 0.946
O3 2528 1247 3851 1.329 3.236 1.719
C4 311 -322 -4401 0.774 2.476 -0.330
C5 3246 1765 2872 0.363 0.982 -0.428
O6 -4337 -852 -3373 -0.532 0.554 -1.029
C7 4595 696 4176 1.148 0.089 0.371
C8 732 3047 -1275 0.903 -1.165 0.812
C9 -3588 -5370 -1257 -0.198 -1.846 0.310
O10 21 312 -1043 -0.496 -2.968 1.234
C11 -1897 -2080 1100 0.092 -2.497 -1.111
N12 -1083 4892 3423 -1.037 -3.495 -1.533
H13 -1084 -1447 -556 -1.606 2.583 0.816
H14 -802 -235 -497 -1.103 3.680 2.152
H15 -819 2001 -1648 -1.272 4.269 0.541
H16 32 -442 977 1.819 2.592 -0.663
H17 -509 -69 1044 0.311 2.929 -1.245
H18 -1838 -879 -1856 2.053 0.581 0.987
H19 656 -430 886 1.589 -1.686 1.412
H20 373 592 98 -1.147 -1.321 0.191
H21 363 567 375 -0.970 -3.624 0.676
H22 639 -19 212 0.954 -3.134 -1.060
H23 187 1171 -1323 0.238 -1.710 -1.778
H24 1320 -1020 220 -1.870 -2.940 -1.857
H25 1079 -1926 -2533 -0.727 -4.094 -2.197

## C[C@H]1N[C@H]1C#N

Energy above the relaxed shape: 4475 meV

atom Fx Fy Fz x y z
C1 59 4798 -345 -1.336 -0.253 -0.467
C2 -5946 -1819 3288 0.117 0.352 -0.780
N3 268 -382 842 0.733 1.364 -0.022
C4 -2662 -401 7921 1.275 -0.184 -0.251
C5 147 -4860 7891 0.895 -0.834 1.147
N6 1695 5368 -10559 0.689 -1.446 2.363
H7 1395 -1846 -2037 -2.109 0.686 -0.399
H8 798 -1396 3323 -1.585 -0.329 0.519
H9 -230 -285 -971 -1.644 -1.144 -0.953
H10 361 1424 -7220 0.153 0.433 -1.721
H11 854 -199 -800 0.241 1.394 0.902
H12 3260 -404 -1332 2.211 -0.211 -0.593

## NC[C@@H]1CC[C@@H](CCl)CC1

Energy above the relaxed shape: 6609 meV

atom Fx Fy Fz x y z
N1 -5111 3675 7746 1.433 1.743 2.703
C2 -2927 -1155 -9182 1.752 1.489 1.492
C3 2974 -4757 -187 0.785 0.439 0.831
C4 -3320 -5583 7122 1.369 -0.025 -0.637
C5 1625 -1436 -2900 0.367 -1.101 -1.129
C6 1217 565 14 -1.101 -0.722 -1.222
C7 -2830 19349 -10546 -1.940 -1.941 -1.835
Cl8 835 -922 -1100 -1.684 -2.114 -3.519
C9 -5594 -9355 -5255 -1.496 -0.217 0.276
C10 4631 8453 4015 -0.668 0.728 0.688
H11 2132 -1538 575 0.489 2.302 2.681
H12 525 231 377 2.042 2.395 3.155
H13 1126 -16 566 1.559 2.305 0.723
H14 3098 -989 -619 2.670 1.070 1.424
H15 -229 2719 -1617 0.872 -0.624 1.524
H16 48 6008 -4729 1.307 0.729 -1.197
H17 1383 -318 -163 2.316 -0.450 -0.489
H18 -771 177 1518 0.747 -1.341 -2.208
H19 365 722 306 0.424 -2.097 -0.639
H20 -746 -753 692 -1.085 0.159 -1.932
H21 1251 -723 460 -3.011 -1.526 -1.846
H22 1003 -16047 12278 -1.924 -2.555 -1.286
H23 226 2700 -685 -1.521 -1.285 0.854
H24 -51 479 1025 -2.540 0.028 0.055
H25 -325 -1527 120 -0.712 1.752 0.148
H26 -533 42 174 -0.915 1.051 1.707